Computed geometry of COC(=O)N1CC[C@H](C(C)C)C1, C9H17NO2 (isolated molecules, Å, at the energy minimum):

29
C9H17NO2
H 1.094 0.695 -1.142
H 1.397 4.208 0.113
H -0.690 3.981 -1.212
C 0.263 2.377 -0.111
C -1.171 -2.328 0.006
H 0.922 -1.781 1.753
H -2.326 -4.515 0.863
H 2.121 2.827 0.933
C -0.519 2.909 -1.307
H -1.567 -4.815 -0.707
N -0.392 -1.246 0.194
H -1.174 -0.043 -1.337
H 2.293 0.447 0.969
H 1.658 -1.737 0.150
H 0.789 0.613 1.881
H 0.038 2.740 -2.230
C 1.226 0.239 0.952
H -1.489 2.423 -1.406
C 1.576 3.136 0.042
C 0.503 0.878 -0.237
H -0.792 -5.423 0.781
H -0.336 2.535 0.793
O -2.258 -2.318 -0.535
H 2.219 2.961 -0.824
C 0.932 -1.249 0.805
O -0.585 -3.443 0.502
C -0.785 0.055 -0.326
H -1.572 0.497 0.293
C -1.377 -4.621 0.345

Rotational constants (GHz): 2.442, 0.437, 0.380